# Tautomeric equilibria, computed (isolated molecules, 298.15 K, from a machine-learned potential, ±0.5 kcal/mol)

tautomer A: tautomer B; ΔH (A to B) (kcal/mol); ΔG (A to B) (kcal/mol)
Cc1cccc(C(O)=CC(F)(F)F)c1: Cc1cccc(C(=O)CC(F)(F)F)c1; -8.9; -9.0
CC(O)=NC1CCC(S)C1: CC(=O)NC1CCC(S)C1; -13.7; -13.4
C=C(O)NC1CCC(S)C1: CC(=O)NC1CCC(S)C1; -25.4; -26.0
CCC1CC(=C(O)OC)CO1: CCC1CC(C(=O)OC)CO1; -27.7; -27.0
CN(C)C1=CC([N+](=O)[O-])N=N1: CN(C)c1cc([N+](=O)[O-])[nH]n1; -25.7; -25.3
CN(C)c1cc([N+](=O)[O-])n[nH]1: CN(C)c1cc([N+](=O)[O-])[nH]n1; -2.0; -1.9
CN(C)C1=CC(=[N+]([O-])O)N=N1: CN(C)c1cc([N+](=O)[O-])[nH]n1; -21.5; -21.6
N=C(O)C[SiH2]c1ccc(Cl)cc1: NC(=O)C[SiH2]c1ccc(Cl)cc1; -12.1; -12.7
NC(O)=C[SiH2]c1ccc(Cl)cc1: NC(=O)C[SiH2]c1ccc(Cl)cc1; -19.0; -19.6
C=C(O)OC1CC(SC)OC1=O: CSC1CC(OC(C)=O)C(=O)O1; -25.7; -27.3
CSC1CC(OC(C)=O)=C(O)O1: CSC1CC(OC(C)=O)C(=O)O1; -23.7; -24.0
C=C(O)OC1=C(O)OC(SC)C1: CSC1CC(OC(C)=O)C(=O)O1; -53.7; -54.0
CC=C(O)Nc1cccc(N)c1: CCC(=O)Nc1cccc(N)c1; -23.7; -23.9
CCC(O)=Nc1cccc(N)c1: CCC(=O)Nc1cccc(N)c1; -11.2; -11.6
N=c1cc(C(N)=O)cc[nH]1: NC(=O)c1ccnc(N)c1; -13.9; -13.9
N=C(O)c1cc[nH]c(=N)c1: NC(=O)c1ccnc(N)c1; -25.0; -25.3
N=C(O)c1ccnc(N)c1: NC(=O)c1ccnc(N)c1; -11.4; -11.7
N=C(O)c1ccc2ccc(CO)cc2n1: NC(=O)c1ccc2ccc(CO)cc2n1; -11.2; -11.8
N#CC1C=C(O)N(O)CC1: N#CC1CCN(O)C(=O)C1; -21.2; -21.4
OCC1C=C(O)N(Br)C1: O=C1CC(CO)CN1Br; -20.9; -21.3
CC1CCC(=C(N)O)C1: CC1CCC(C(N)=O)C1; -21.8; -22.1
CC1CCC(C(=N)O)C1: CC1CCC(C(N)=O)C1; -11.6; -12.4